Molecules relaxed and distorted: calculated positions (Å); atoms in the order of the SMILES, hydrogens last

# C=CC[C@H](C#N)Cc1ccc(F)cc1

Relaxed:
atom x y z
C1 -1.624 2.001 1.618
C2 -0.964 2.397 0.531
C3 0.410 1.925 0.170
C4 0.492 1.317 -1.241
C5 0.122 2.319 -2.247
N6 -0.198 3.110 -3.029
C7 -0.386 0.063 -1.415
C8 0.038 -1.053 -0.501
C9 1.245 -1.721 -0.714
C10 1.662 -2.742 0.132
C11 0.849 -3.088 1.196
F12 1.241 -4.075 2.017
C13 -0.356 -2.456 1.439
C14 -0.753 -1.433 0.582
H15 -2.607 2.383 1.849
H16 -1.189 1.291 2.311
H17 -1.424 3.111 -0.143
H18 0.745 1.173 0.885
H19 1.110 2.762 0.218
H20 1.532 1.044 -1.434
H21 -0.325 -0.260 -2.455
H22 -1.424 0.332 -1.220
H23 1.867 -1.449 -1.557
H24 2.591 -3.268 -0.026
H25 -0.963 -2.761 2.278
H26 -1.691 -0.926 0.758

252.2 kcal/mol higher:
atom x y z
C1 -1.557 1.999 1.633
C2 -0.854 2.448 0.558
C3 0.363 1.999 0.273
C4 0.378 1.226 -1.419
C5 0.156 2.367 -2.258
N6 -0.299 2.936 -3.000
C7 -0.411 0.046 -1.493
C8 0.002 -1.091 -0.508
C9 1.219 -1.795 -0.761
C10 1.554 -2.596 0.111
C11 0.940 -3.162 0.956
F12 1.215 -3.997 1.920
C13 -0.376 -2.428 1.361
C14 -0.738 -1.441 0.716
H15 -2.641 2.552 1.673
H16 -1.298 1.475 2.387
H17 -1.225 3.033 -0.124
H18 0.923 1.057 0.861
H19 0.976 2.694 0.258
H20 1.373 1.160 -1.283
H21 -0.445 -0.414 -2.613
H22 -1.324 0.244 -1.147
H23 1.880 -1.364 -1.501
H24 2.741 -3.474 -0.035
H25 -0.905 -2.723 2.309
H26 -1.700 -0.975 0.778

# N#C[C@](O)(CC(N)=O)[C@H]1CO1

213.7 kcal/mol higher:
atom x y z
N1 1.261 1.775 -1.152
C2 0.834 0.819 -1.049
C3 0.126 -0.169 -0.541
O4 -0.709 -0.704 -1.476
C5 -0.818 -0.093 0.639
C6 -1.860 1.230 0.409
N7 -1.894 2.116 1.342
O8 -2.456 1.045 -0.650
C9 1.177 -1.405 -0.140
C10 2.385 -1.407 -0.534
O11 2.148 -1.147 1.005
H12 -1.333 -0.403 -1.757
H13 -0.091 0.331 1.728
H14 -1.276 -0.861 0.795
H15 -1.293 2.151 2.088
H16 -2.493 2.774 1.103
H17 0.629 -2.484 -0.053
H18 3.123 -0.622 -1.222
H19 2.964 -2.332 -0.461

Relaxed:
atom x y z
N1 1.433 1.843 -1.151
C2 0.860 0.873 -0.884
C3 0.106 -0.354 -0.519
O4 -0.649 -0.821 -1.602
C5 -0.773 -0.031 0.699
C6 -1.782 1.046 0.362
N7 -1.961 2.013 1.283
O8 -2.411 1.016 -0.688
C9 1.065 -1.465 -0.145
C10 2.476 -1.461 -0.507
O11 2.046 -1.132 0.824
H12 -1.438 -0.253 -1.646
H13 -0.139 0.245 1.540
H14 -1.323 -0.938 0.953
H15 -1.356 2.094 2.076
H16 -2.584 2.768 1.062
H17 0.556 -2.410 0.007
H18 2.878 -0.629 -1.071
H19 2.996 -2.405 -0.592

# C=CCCC(=O)/N=C/c1cccs1

10.6 kcal/mol higher:
atom x y z
C1 -0.410 2.192 1.343
C2 -1.527 1.596 1.757
C3 -1.596 0.175 2.225
C4 -2.528 -0.670 1.348
C5 -2.078 -0.695 -0.089
O6 -2.804 -0.465 -1.029
N7 -0.784 -1.137 -0.156
C8 -0.058 -0.392 -1.102
C9 1.329 -0.665 -1.390
C10 2.128 0.010 -2.285
C11 3.446 -0.501 -2.329
C12 3.617 -1.550 -1.465
S13 2.192 -1.922 -0.599
H14 0.535 1.665 1.337
H15 -0.412 3.219 1.007
H16 -2.461 2.149 1.744
H17 -1.970 0.140 3.250
H18 -0.598 -0.263 2.224
H19 -2.533 -1.699 1.711
H20 -3.548 -0.290 1.369
H21 -0.518 0.435 -1.648
H22 1.769 0.836 -2.881
H23 4.229 -0.117 -2.963
H24 4.514 -2.120 -1.293

Relaxed:
atom x y z
C1 -0.410 2.192 1.343
C2 -1.527 1.596 1.757
C3 -1.596 0.175 2.225
C4 -2.528 -0.670 1.348
C5 -2.078 -0.695 -0.089
O6 -2.804 -0.465 -1.029
N7 -0.719 -1.070 -0.242
C8 -0.058 -0.392 -1.102
C9 1.329 -0.665 -1.390
C10 2.128 0.010 -2.285
C11 3.446 -0.501 -2.329
C12 3.617 -1.550 -1.465
S13 2.192 -1.922 -0.599
H14 0.535 1.665 1.337
H15 -0.412 3.219 1.007
H16 -2.461 2.149 1.744
H17 -1.970 0.140 3.250
H18 -0.598 -0.263 2.224
H19 -2.533 -1.699 1.711
H20 -3.548 -0.290 1.369
H21 -0.518 0.435 -1.648
H22 1.769 0.836 -2.881
H23 4.229 -0.117 -2.963
H24 4.514 -2.120 -1.293

# CB(C)CCC#N

59.2 kcal/mol higher:
atom x y z
C1 -1.632 0.938 1.284
B2 -0.561 0.089 0.463
C3 -0.926 -1.394 0.041
C4 0.790 0.662 0.258
C5 1.888 -0.192 -0.745
C6 1.216 -0.185 -2.068
N7 0.787 -0.141 -3.147
H8 -1.114 1.948 1.663
H9 -2.418 1.157 0.588
H10 -1.912 0.428 2.049
H11 -0.206 -2.106 0.156
H12 -1.071 -1.292 -1.075
H13 -1.794 -1.820 0.464
H14 1.011 1.797 -0.053
H15 1.288 0.735 1.262
H16 1.972 -0.978 -0.340
H17 2.840 0.261 -0.809

Relaxed:
atom x y z
C1 -1.566 0.981 1.289
B2 -0.545 0.086 0.506
C3 -0.961 -1.340 0.014
C4 0.894 0.667 0.219
C5 1.825 -0.116 -0.712
C6 1.294 -0.184 -2.074
N7 0.844 -0.217 -3.139
H8 -1.172 1.932 1.645
H9 -2.411 1.194 0.626
H10 -1.994 0.436 2.132
H11 -0.178 -2.088 0.168
H12 -1.100 -1.293 -1.073
H13 -1.887 -1.709 0.449
H14 0.805 1.700 -0.129
H15 1.378 0.751 1.200
H16 1.959 -1.138 -0.358
H17 2.814 0.339 -0.763

# O=C(O)/C=C/C=C/C=C\Oc1ccccc1

29.6 kcal/mol higher:
atom x y z
O1 4.827 -3.516 -0.407
C2 4.885 -3.032 -1.511
O3 5.826 -3.398 -2.411
C4 3.986 -2.006 -2.058
C5 2.985 -1.515 -1.307
C6 2.056 -0.512 -1.756
C7 1.085 0.036 -1.173
C8 0.115 0.959 -1.397
C9 -0.850 1.457 -0.610
O10 -0.946 1.098 0.699
C11 -2.170 1.242 1.310
C12 -3.369 1.086 0.625
C13 -4.567 1.219 1.323
C14 -4.566 1.491 2.685
C15 -3.354 1.631 3.358
C16 -2.154 1.509 2.674
H17 6.364 -4.068 -1.973
H18 4.165 -1.671 -3.070
H19 2.871 -1.900 -0.300
H20 2.171 -0.132 -2.766
H21 0.962 -0.424 0.036
H22 0.178 1.345 -2.404
H23 -1.561 2.200 -0.948
H24 -3.371 0.841 -0.427
H25 -5.502 1.095 0.796
H26 -5.499 1.589 3.220
H27 -3.343 1.840 4.417
H28 -1.202 1.618 3.174

Relaxed:
atom x y z
O1 4.827 -3.516 -0.407
C2 4.885 -3.032 -1.511
O3 5.826 -3.398 -2.411
C4 3.986 -2.006 -2.058
C5 2.985 -1.515 -1.307
C6 2.056 -0.512 -1.756
C7 1.065 -0.040 -0.972
C8 0.115 0.959 -1.397
C9 -0.850 1.457 -0.610
O10 -0.946 1.098 0.699
C11 -2.170 1.242 1.310
C12 -3.369 1.086 0.625
C13 -4.567 1.219 1.323
C14 -4.566 1.491 2.685
C15 -3.354 1.631 3.358
C16 -2.154 1.509 2.674
H17 6.364 -4.068 -1.973
H18 4.165 -1.671 -3.070
H19 2.871 -1.900 -0.300
H20 2.171 -0.132 -2.766
H21 0.962 -0.424 0.036
H22 0.178 1.345 -2.404
H23 -1.561 2.200 -0.948
H24 -3.371 0.841 -0.427
H25 -5.502 1.095 0.796
H26 -5.499 1.589 3.220
H27 -3.343 1.840 4.417
H28 -1.202 1.618 3.174

# COC(=O)C/N=C/c1ccc(N)cc1

141.1 kcal/mol higher:
atom x y z
C1 -5.297 -1.181 0.988
O2 -4.399 -1.308 -0.091
C3 -3.159 -0.569 0.043
O4 -2.974 0.022 1.164
C5 -2.292 -0.676 -1.162
N6 -0.931 -0.718 -0.865
C7 -0.317 0.289 -0.752
C8 1.092 0.371 -0.500
C9 1.845 1.685 -0.506
C10 3.180 1.857 -0.109
C11 3.794 0.596 0.281
N12 5.160 0.856 0.610
C13 3.100 -0.410 0.274
C14 1.913 -0.765 0.053
H15 -5.563 -0.163 1.089
H16 -6.072 -1.796 0.732
H17 -4.615 -1.773 1.917
H18 -2.671 -1.638 -1.655
H19 -2.642 0.197 -1.748
H20 -0.647 1.201 -1.120
H21 1.287 2.515 -0.841
H22 3.654 2.681 -0.242
H23 5.654 0.109 1.190
H24 5.519 1.728 0.844
H25 3.789 -1.489 0.669
H26 1.367 -1.563 0.105

Relaxed:
atom x y z
C1 -5.213 -1.203 1.020
O2 -4.313 -1.300 -0.089
C3 -3.165 -0.624 0.072
O4 -2.885 -0.003 1.061
C5 -2.304 -0.704 -1.172
N6 -0.908 -0.776 -0.813
C7 -0.261 0.321 -0.839
C8 1.146 0.420 -0.462
C9 1.799 1.649 -0.550
C10 3.134 1.779 -0.196
C11 3.849 0.670 0.260
N12 5.202 0.772 0.564
C13 3.197 -0.568 0.348
C14 1.867 -0.689 -0.005
H15 -5.498 -0.166 1.185
H16 -6.076 -1.799 0.750
H17 -4.743 -1.589 1.921
H18 -2.588 -1.584 -1.743
H19 -2.546 0.187 -1.768
H20 -0.739 1.257 -1.155
H21 1.254 2.517 -0.897
H22 3.628 2.738 -0.271
H23 5.545 0.074 1.201
H24 5.510 1.695 0.817
H25 3.746 -1.433 0.695
H26 1.361 -1.641 0.068